Computed tautomers (isolated molecules, 298.15 K, ±0.3 to 0.7 kcal/mol):

tautomer A	tautomer B	ΔH (A to B) (kcal/mol)	ΔG (A to B) (kcal/mol)
CC(C)=c1oc(=CO)cc1C(C)C	CC(C)c1cc(C=O)oc1C(C)C	-17.3	-17.3
CC(C)=C1OC(C=O)C=C1C(C)C	CC(C)c1cc(C=O)oc1C(C)C	-18.3	-18.0
C=C(O)C1C=CC2=C(C(=N)O)C=NC2=C1	CC(=O)c1ccc2c(C(N)=O)c[nH]c2c1	-58.6	-58.5
C=C(O)c1ccc2c(C(=N)O)c[nH]c2c1	CC(=O)c1ccc2c(C(N)=O)c[nH]c2c1	-24.6	-25.0
CC(O)=c1ccc2c(c1)N=CC=2C(N)=O	CC(=O)c1ccc2c(C(N)=O)c[nH]c2c1	-30.3	-29.6
CC(=O)C1C=CC2=C(C(N)=O)C=NC2=C1	CC(=O)c1ccc2c(C(N)=O)c[nH]c2c1	-35.3	-34.5
C=CCC=CN	C=CCCC=N	-1.3	-1.7